# Vibrations (computed, gas phase, harmonic)

## CC(=O)C1=CCC[C@H]1C(C)(C)C, C11H18O

Harmonic vibrations (cm^-1): 56, 72, 124, 136, 167, 188, 236, 241, 270, 287, 302, 317, 333, 379, 386, 395, 472, 500, 515, 616, 641, 676, 763, 822, 854, 881, 909, 937, 947, 954, 960, 969, 995, 1019, 1046, 1052, 1061, 1066, 1097, 1167, 1216, 1232, 1251, 1274, 1283, 1290, 1328, 1332, 1358, 1373, 1401, 1403, 1406, 1430, 1477, 1481, 1485, 1487, 1491, 1494, 1502, 1515, 1517, 1524, 1657, 1730, 3026, 3027, 3031, 3036, 3048, 3053, 3066, 3084, 3096, 3100, 3103, 3106, 3107, 3120, 3120, 3125, 3163, 3195
Zero-point energy: 7.275 eV
Entropy at 298.15 K (vibrations below 60 cm^-1 counted as 60): 462.1 J/(mol K)
Rotational constants (GHz): 1.244, 0.820, 0.614

## C=C[C@H](CCO)O/C=C\P(C)C, C9H17O2P

Harmonic vibrations (cm^-1): 33, 54, 63, 77, 98, 124, 151, 154, 195, 209, 215, 228, 258, 281, 300, 341, 400, 473, 479, 482, 570, 618, 684, 702, 733, 741, 776, 812, 834, 894, 912, 928, 941, 952, 953, 970, 980, 1021, 1076, 1091, 1100, 1131, 1173, 1220, 1245, 1269, 1313, 1316, 1329, 1329, 1360, 1384, 1394, 1414, 1431, 1465, 1466, 1469, 1476, 1477, 1483, 1511, 1652, 1692, 3029, 3031, 3033, 3043, 3050, 3081, 3099, 3118, 3118, 3129, 3133, 3142, 3146, 3155, 3179, 3238, 3707
Zero-point energy: 6.716 eV
Entropy at 298.15 K (vibrations below 60 cm^-1 counted as 60): 517.8 J/(mol K)
Rotational constants (GHz): 1.200, 0.488, 0.402

## CCO[C@H](C(C)C)[C@H](C)[C@H]1CC[C@H]([N+](=O)[O-])[C@@H]1OC, C14H27NO4

Harmonic vibrations (cm^-1): 20, 40, 51, 56, 65, 78, 91, 108, 116, 140, 150, 156, 179, 197, 210, 230, 241, 251, 271, 274, 280, 290, 308, 315, 333, 402, 410, 447, 468, 500, 551, 558, 615, 641, 682, 737, 772, 801, 818, 826, 869, 889, 906, 925, 935, 944, 969, 976, 993, 1001, 1010, 1025, 1044, 1076, 1095, 1108, 1132, 1145, 1152, 1164, 1174, 1179, 1187, 1191, 1193, 1199, 1232, 1239, 1246, 1273, 1296, 1308, 1313, 1324, 1334, 1337, 1345, 1359, 1366, 1375, 1384, 1388, 1400, 1405, 1410, 1412, 1417, 1426, 1430, 1442, 1478, 1483, 1492, 1492, 1497, 1500, 1501, 1507, 1508, 1514, 1517, 1518, 1527, 1535, 1607, 2946, 2967, 2986, 3007, 3014, 3028, 3029, 3040, 3044, 3045, 3047, 3055, 3064, 3081, 3095, 3103, 3106, 3108, 3115, 3122, 3128, 3130, 3132, 3138, 3143, 3147, 3150
Zero-point energy: 11.113 eV
Entropy at 298.15 K (vibrations below 60 cm^-1 counted as 60): 640.5 J/(mol K)
Rotational constants (GHz): 0.563, 0.234, 0.194